Conformers of OCCc1c[nH]cc1/C=N\C1(Cl)CCCC1 (computed, isolated molecules, atoms numbered as in the SMILES, hydrogens last, machine-learned potential, ±0.1 kcal/mol)

| conformer | shape | ΔE (kcal/mol) |
| --- | --- | --- |
| 1 | H17-O1-C2-C3 52°; O1-C2-C3-C4 -61°; C2-C3-C4-C5 104°; C7-C8-C9-N10 -31°; C9-N10-C11-Cl12 75° | 0.00 |
| 2 | H17-O1-C2-C3 -51°; O1-C2-C3-C4 60°; C2-C3-C4-C5 -103°; C7-C8-C9-N10 39°; C9-N10-C11-Cl12 -78° | 0.05 |
| 3 | H17-O1-C2-C3 -56°; O1-C2-C3-C4 61°; C2-C3-C4-C5 -101°; C7-C8-C9-N10 17°; C9-N10-C11-Cl12 48° | 0.22 |
| 4 | H17-O1-C2-C3 -47°; O1-C2-C3-C4 65°; C2-C3-C4-C5 18°; C7-C8-C9-N10 -6°; C9-N10-C11-Cl12 -59° | 1.69 |
| 5 | H17-O1-C2-C3 69°; O1-C2-C3-C4 178°; C2-C3-C4-C5 -103°; C7-C8-C9-N10 11°; C9-N10-C11-Cl12 52° | 1.70 |